**Reaction enthalpies from bond strengths (computed, isolated molecules, 298.15 K, bond dissociation enthalpies in kJ/mol, machine-learned potential, ±2 kJ/mol)**

CN(C)C1COC(=O)C1 + chloromethane (CCl) -> methane (C) + CN(C)C1CC(=O)OC1Cl
Broken: H-C in CN(C)C1COC(=O)C1 410.8, C-Cl in chloromethane (CCl) 349.7
Formed: H-C in methane (C) 438.0, C-Cl in CN(C)C1CC(=O)OC1Cl 349.7
ΔH = 760.5 - 787.7 = -27.2 kJ/mol

C=CCOC(=O)C(O)C=O + chloromethane (CCl) -> methane (C) + C=CCOC(=O)C(O)(Cl)C=O
Broken: H-C in C=CCOC(=O)C(O)C=O 318.4, C-Cl in chloromethane (CCl) 349.7
Formed: H-C in methane (C) 438.0, C-Cl in C=CCOC(=O)C(O)(Cl)C=O 250.5
ΔH = 668.1 - 688.5 = -20.4 kJ/mol

C=CC=C(CC#N)C(=O)P(C)C + ammonia (N) -> CP(C)N + C=CC=C(C=O)CC#N
Broken: P-C in C=CC=C(CC#N)C(=O)P(C)C 269.4, N-H in ammonia (N) 448.6
Formed: P-N in CP(C)N 342.8, C-H in C=CC=C(C=O)CC#N 379.3
ΔH = 718.0 - 722.1 = -4.1 kJ/mol